**Calculated conformers (gas phase, atoms numbered as in the SMILES, hydrogens last, ±0.1 kcal/mol)**

CNc1cccc(/N=N/C2CCOCC2)c1:

conformer	shape	energy above the lowest (kcal/mol)
1	C1-N2-C3-C4 -17°; C6-C7-N8-N9 -178°; N8-N9-C10-C11 -116°; N9 on C10 equatorial	0.00
2	C1-N2-C3-C4 17°; C6-C7-N8-N9 1°; N8-N9-C10-C11 -121°; N9 on C10 equatorial	0.01
3	C1-N2-C3-C4 16°; C6-C7-N8-N9 -7°; N8-N9-C10-C11 -127°; N9 on C10 equatorial	0.07
4	C1-N2-C3-C4 -166°; C6-C7-N8-N9 179°; N8-N9-C10-C11 -119°; N9 on C10 axial	0.37
5	C1-N2-C3-C4 -164°; C6-C7-N8-N9 -3°; N8-N9-C10-C11 -122°; N9 on C10 axial	0.87

CNc1cccc(NC(=O)C2CCCC2)c1:

conformer	shape	energy above the lowest (kcal/mol)
1	C1-N2-C3-C4 -165°; C6-C7-N8-C9 180°; C7-N8-C9-O10 -2°; N8-C9-C11-C12 142°	0.00
2	C1-N2-C3-C4 -166°; C6-C7-N8-C9 179°; C7-N8-C9-O10 0°; N8-C9-C11-C12 -131°	0.05
3	C1-N2-C3-C4 17°; C6-C7-N8-C9 -177°; C7-N8-C9-O10 -3°; N8-C9-C11-C12 144°	0.06
4	C1-N2-C3-C4 -17°; C6-C7-N8-C9 179°; C7-N8-C9-O10 -3°; N8-C9-C11-C12 -92°	0.08
5	C1-N2-C3-C4 -165°; C6-C7-N8-C9 -173°; C7-N8-C9-O10 -4°; N8-C9-C11-C12 167°	0.37

CNc1cccc(NC(=O)OC)c1OCCC(=O)c1cc[nH]c1:

conformer	shape	energy above the lowest (kcal/mol)
1	C1-N2-C3-C4 -15°; C6-C7-N8-C9 -7°; C7-N8-C9-O10 -2°; N8-C9-O11-C12 -180°; C7-C13-O14-C15 -104°; hydrogen bond N2-H···O18 2.07 Å	0.00
2	C1-N2-C3-C4 -16°; C6-C7-N8-C9 -17°; C7-N8-C9-O10 4°; N8-C9-O11-C12 -179°; C7-C13-O14-C15 -105°	2.63
3	C1-N2-C3-C4 -18°; C6-C7-N8-C9 -4°; C7-N8-C9-O10 -2°; N8-C9-O11-C12 -180°; C7-C13-O14-C15 -96°	3.33
4	C1-N2-C3-C4 23°; C6-C7-N8-C9 -6°; C7-N8-C9-O10 -2°; N8-C9-O11-C12 180°; C7-C13-O14-C15 -90°	4.43
5	C1-N2-C3-C4 -16°; C6-C7-N8-C9 -22°; C7-N8-C9-O10 -175°; N8-C9-O11-C12 -180°; C7-C13-O14-C15 -106°	5.22

CNc1cccc(NC(=O)c2ccccc2)c1:

conformer	shape	energy above the lowest (kcal/mol)
1	C1-N2-C3-C4 165°; C6-C7-N8-C9 -171°; C7-N8-C9-O10 1°; N8-C9-C11-C12 -153°	0.00
2	C1-N2-C3-C4 17°; C6-C7-N8-C9 174°; C7-N8-C9-O10 -1°; N8-C9-C11-C12 152°	0.09
3	C1-N2-C3-C4 -165°; C6-C7-N8-C9 -11°; C7-N8-C9-O10 0°; N8-C9-C11-C12 152°	0.90
4	C1-N2-C3-C4 -17°; C6-C7-N8-C9 13°; C7-N8-C9-O10 1°; N8-C9-C11-C12 -153°	1.15
5	C1-N2-C3-C4 163°; C6-C7-N8-C9 -148°; C7-N8-C9-O10 -160°; N8-C9-C11-C12 -144°	2.80

CNc1cccc(NC(=O)c2ccco2)c1:

conformer	shape	energy above the lowest (kcal/mol)
1	C1-N2-C3-C4 165°; C6-C7-N8-C9 -179°; C7-N8-C9-O10 0°; N8-C9-C11-C12 -180°	0.00
2	C1-N2-C3-C4 18°; C6-C7-N8-C9 -178°; C7-N8-C9-O10 0°; N8-C9-C11-C12 180°	0.06
3	C1-N2-C3-C4 164°; C6-C7-N8-C9 0°; C7-N8-C9-O10 -1°; N8-C9-C11-C12 -180°	0.84
4	C1-N2-C3-C4 -18°; C6-C7-N8-C9 0°; C7-N8-C9-O10 0°; N8-C9-C11-C12 179°	1.13
5	C1-N2-C3-C4 -165°; C6-C7-N8-C9 179°; C7-N8-C9-O10 -2°; N8-C9-C11-C12 -10°	3.69

CNc1cccc(NO)c1:

conformer	shape	energy above the lowest (kcal/mol)
1	C1-N2-C3-C4 17°; C6-C7-N8-O9 -160°; C7-N8-O9-H19 -122°	0.00
2	C1-N2-C3-C4 -164°; C6-C7-N8-O9 -156°; C7-N8-O9-H19 -123°	0.08
3	C1-N2-C3-C4 165°; C6-C7-N8-O9 -26°; C7-N8-O9-H19 121°	0.27
4	C1-N2-C3-C4 -18°; C6-C7-N8-O9 -28°; C7-N8-O9-H19 121°	0.54